## Calculated tautomers (gas phase, 298.15 K, ±0.016 to 0.04 eV)

tautomer A	tautomer B	ΔH (A to B) (eV)	ΔG (A to B) (eV)	B at equilibrium (%)
COC(O)=CC(=O)C(C)(OC(O)=Nc1n[nH]nc1N)c1ncsn1	COC(=O)CC(=O)C(C)(OC(=O)Nc1[nH]nnc1N)c1ncsn1	-0.643	-0.666	>99
COC(=O)CC(=O)C(C)(OC(=O)Nc1n[nH]nc1N)c1ncsn1	COC(=O)CC(=O)C(C)(OC(=O)Nc1[nH]nnc1N)c1ncsn1	0.120	0.116	1
COC(O)=CC(=O)C(C)(OC(=O)N=c1[nH][nH]nc1N)c1ncsn1	COC(=O)CC(=O)C(C)(OC(=O)Nc1[nH]nnc1N)c1ncsn1	-0.890	-0.938	>99
COC(=O)CC(=O)C(C)(OC(=O)Nc1nn[nH]c1N)c1ncsn1	COC(=O)CC(=O)C(C)(OC(=O)Nc1[nH]nnc1N)c1ncsn1	-0.074	-0.051	88
C=C(C)C=C(O)N(C)C	C=C(C)CC(=O)N(C)C	-0.830	-0.883	>99
O=[N+]([O-])CNS(=O)(=O)C=[N+]([O-])O	O=[N+]([O-])CNS(=O)(=O)C[N+](=O)[O-]	-0.518	-0.515	>99
O=[N+]([O-])CS(=O)(=O)NC=[N+]([O-])O	O=[N+]([O-])CNS(=O)(=O)C[N+](=O)[O-]	-0.593	-0.561	>99
O=S(=O)(C=[N+]([O-])O)NC=[N+]([O-])O	O=[N+]([O-])CNS(=O)(=O)C[N+](=O)[O-]	-1.080	-1.045	>99
C=CC1=CC(C(=O)OC)=CC(=CC)N1	C=Cc1cc(C(=O)OC)cc(CC)n1	-0.818	-0.794	>99
C=CC1=CC(=C(O)OC)C=C(C=C)N1	C=Cc1cc(C(=O)OC)cc(CC)n1	-2.021	-2.009	>99
C=CC1=CC(C(=O)OC)C=C(C=C)N1	C=Cc1cc(C(=O)OC)cc(CC)n1	-1.342	-1.344	>99
C=C(O)OC=C=CC	CC=C=COC(C)=O	-1.122	-1.152	>99
[O-][N+](O)=CNc1cccc(-c2ccccc2)c1	O=[N+]([O-])CNc1cccc(-c2ccccc2)c1	-0.451	-0.410	>99